Isomers, calculated (gas phase, 298.15 K)

C11H13Cl (±0.2 kcal/mol):

isomer	enthalpy above the lowest of these (kcal/mol)
Cl[C@@H]1CC[C@H](c2ccccc2)C1	0.0
Cl[C@@H]1CC[C@@H](c2ccccc2)C1	0.1

C5H9NO2 (±0.18 kcal/mol):

isomer	enthalpy above the lowest of these (kcal/mol)
COC(=O)[C@@H]1C[C@H]1N	0.0
COC(=O)[C@@H]1C[C@@H]1N	0.6

C12H20N6O3 (±0.9 kcal/mol):

isomer	enthalpy above the lowest of these (kcal/mol)
O=[N+]([O-])[C@@]12C[C@@H](CCCc3nnc[nH]3)CN[C@@H]1CNCO2	45.1
C[C@@H]([C@@H]1CN[C@@H]2OCCC[C@H]12)n1nc(NN)c(C(=O)O)n1	0.0
CN[C@@]1(NC(=O)CC(C)C)O[C@H](NN)Oc2nnccc21	11.3